A distorted molecule, computed positions (Å), relaxed positions (Å), forces (eV/Å, ±0.009) and work on the way back, half of force times distance (eV). Atoms in the order of the SMILES, hydrogens last

C=CC(=O)CC(=O)c1ccc(C(F)(F)F)cc1

Positions:
C1 2.47 -1.70 2.86
C2 2.03 -2.48 2.00
C3 1.56 -2.09 0.50
O4 1.07 -3.02 -0.17
C5 2.36 -0.92 -0.03
C6 1.76 0.36 0.35
O7 1.82 1.01 1.24
C8 0.36 0.66 -0.25
C9 -0.33 1.92 0.37
C10 -1.56 2.26 -0.29
C11 -2.13 1.32 -1.35
C12 -3.58 1.66 -2.01
F13 -3.87 0.84 -3.11
F14 -3.74 3.19 -1.89
F15 -4.66 1.27 -1.12
C16 -1.68 0.16 -1.72
C17 -0.34 -0.19 -1.10
H18 2.64 -2.11 3.73
H19 3.10 -0.76 2.52
H20 1.46 -3.34 2.35
H21 3.41 -0.71 0.24
H22 2.30 -0.86 -0.94
H23 0.12 2.43 0.96
H24 -2.14 3.17 -0.12
H25 -2.25 -0.45 -2.39
H26 -0.05 -1.07 -1.26

Relaxed positions:
C1 2.58 -1.72 2.83
C2 1.91 -2.50 1.97
C3 1.71 -2.18 0.54
O4 1.08 -2.93 -0.17
C5 2.30 -0.89 -0.02
C6 1.56 0.36 0.43
O7 2.05 1.09 1.26
C8 0.23 0.66 -0.18
C9 -0.40 1.85 0.20
C10 -1.64 2.18 -0.33
C11 -2.25 1.32 -1.24
C12 -3.61 1.65 -1.78
F13 -3.78 1.17 -3.02
F14 -3.82 2.97 -1.82
F15 -4.58 1.12 -1.02
C16 -1.63 0.13 -1.61
C17 -0.39 -0.20 -1.09
H18 2.68 -2.01 3.87
H19 3.01 -0.78 2.54
H20 1.47 -3.44 2.28
H21 3.33 -0.78 0.31
H22 2.27 -0.98 -1.11
H23 0.09 2.50 0.91
H24 -2.13 3.10 -0.04
H25 -2.11 -0.53 -2.32
H26 0.08 -1.13 -1.37

Forces:
C1 4.95 7.36 -1.02
C2 -6.43 -3.40 -6.15
C3 3.31 -4.54 1.70
O4 0.35 3.23 1.08
C5 1.24 1.18 7.35
C6 -6.83 -4.69 -6.79
O7 4.64 6.16 9.85
C8 -2.43 1.50 -0.60
C9 -6.40 -8.07 -11.24
C10 1.05 -2.00 -0.79
C11 -3.49 5.14 1.16
C12 -1.25 0.03 3.92
F13 0.86 3.37 1.51
F14 0.22 -4.19 -1.96
F15 2.46 0.91 -1.75
C16 4.26 -2.44 1.45
C17 -3.72 6.75 0.65
H18 0.77 -1.30 4.89
H19 -1.79 -1.61 1.14
H20 0.50 -0.26 -0.49
H21 -0.15 -1.57 0.41
H22 -0.36 -0.31 -9.76
H23 4.93 5.94 6.96
H24 0.29 -0.30 0.24
H25 0.30 -0.49 -0.18
H26 2.70 -6.39 -1.58

Work:
C1 0.21
C2 0.51
C3 0.49
O4 0.15
C5 0.02
C6 0.41
O7 0.88
C8 0.14
C9 1.46
C10 0.05
C11 0.27
C12 0.47
F13 0.66
F14 0.38
F15 -0.06
C16 0.22
C17 0.06
H18 0.29
H19 0.11
H20 0.03
H21 0.08
H22 0.85
H23 -0.04
H24 0.02
H25 0.03
H26 0.45

Sum of the work: 8.17 eV. Energy above the relaxed shape: 8.49 eV